**Geometry and vibrations (calculated, isolated molecules, Å, at the energy minimum)**

CN(/C=C/C1CC1)CCCO, C9H17NO:

28
CN(/C=C/C1CC1)CCCO C9H17NO
C 0.871 1.392 1.119
H 1.699 1.023 1.739
O -2.048 2.335 0.824
C 0.640 -1.868 -3.016
H 0.343 -1.074 2.363
C 0.698 -2.530 -1.669
H 1.305 1.743 0.181
C 0.181 2.566 1.800
C 0.307 -1.812 -0.432
H -1.290 -1.126 1.669
H -0.831 0.217 2.710
C -0.920 3.180 0.950
H 1.416 -2.104 -3.727
H -0.071 -2.422 0.379
H 0.803 0.109 -1.108
H -1.367 -2.630 -2.466
C 0.394 -0.483 -0.298
H 0.942 3.324 2.000
H -0.235 2.275 2.766
H 0.270 -0.856 -3.068
N -0.039 0.290 0.786
H -1.276 4.103 1.405
H -0.253 -3.906 -3.146
H -0.515 3.435 -0.038
H -1.699 1.478 0.544
C -0.353 -2.944 -2.669
H 1.500 -3.246 -1.543
C -0.471 -0.467 1.947

Vibrational wavenumbers, cm⁻¹: 38, 48, 97, 101, 130, 153, 185, 238, 273, 319, 338, 362, 385, 471, 497, 510, 597, 618, 778, 807, 822, 829, 854, 878, 906, 932, 938, 974, 1015, 1031, 1050, 1079, 1091, 1107, 1115, 1130, 1142, 1156, 1204, 1209, 1224, 1235, 1250, 1294, 1331, 1354, 1369, 1382, 1398, 1411, 1421, 1456, 1463, 1471, 1485, 1499, 1504, 1514, 1518, 1521, 1710, 2972, 2983, 2984, 3042, 3068, 3091, 3096, 3100, 3140, 3145, 3150, 3153, 3170, 3175, 3232, 3245, 3702
Zero-point energy: 6.860 eV
Entropy at 298.15 K (vibrations below 60 cm^-1 counted as 60): 457.9 J/(mol K)
Rotational constants (GHz): 2.183, 0.461, 0.441

CN(/C=C\C1CC1)CCCO, C9H17NO:

28
CN(/C=C\C1CC1)CCCO C9H17NO
C -1.517 1.896 -2.378
C -1.640 2.288 -0.937
H 1.702 -0.524 -0.562
C -1.693 -0.289 -1.044
H 3.187 1.161 1.094
C 0.523 -2.667 0.590
H -0.361 -0.934 2.307
N 0.082 -1.315 0.272
H 0.089 0.938 -1.208
H -1.777 -2.230 -0.246
O 2.502 0.001 -0.411
H 0.507 -3.274 -0.312
H -2.618 2.238 -0.483
H -0.800 2.420 -2.990
H 1.474 0.602 2.734
H 2.156 -0.881 2.091
C -1.193 -1.321 -0.356
H 1.608 1.648 0.482
C 1.541 -0.016 1.835
H -2.416 1.584 -2.891
H -1.001 3.076 -0.568
H -0.454 0.453 1.221
H -2.698 -0.391 -1.435
C 2.230 0.781 0.740
C 0.128 -0.437 1.457
H -0.118 -3.138 1.346
H 1.544 -2.646 0.963
C -0.986 0.975 -1.312

Vibrational wavenumbers, cm⁻¹: 36, 49, 71, 113, 149, 151, 205, 217, 281, 307, 324, 356, 398, 429, 518, 556, 673, 696, 739, 771, 797, 836, 860, 888, 914, 927, 936, 949, 972, 1009, 1048, 1062, 1077, 1105, 1116, 1143, 1154, 1170, 1183, 1206, 1225, 1242, 1253, 1268, 1304, 1337, 1353, 1380, 1397, 1411, 1446, 1469, 1473, 1474, 1487, 1503, 1510, 1512, 1513, 1525, 1705, 2962, 2972, 2973, 3040, 3081, 3087, 3100, 3102, 3124, 3142, 3144, 3147, 3167, 3182, 3229, 3244, 3634
Zero-point energy: 6.851 eV
Entropy at 298.15 K (vibrations below 60 cm^-1 counted as 60): 456.5 J/(mol K)
Rotational constants (GHz): 1.416, 0.768, 0.607

Fc1cccc2ccc(Cl)cc12, C10H6ClF:

18
Fc1cccc2ccc(Cl)cc12 C10H6ClF
C 0.966 -2.352 -0.203
C 0.363 0.371 -0.533
H -1.778 -0.348 2.055
C 1.621 -1.587 -1.193
F -0.596 -2.461 1.532
Cl -2.722 2.332 2.134
H 1.831 0.327 -2.114
H -1.147 3.377 0.041
C -0.898 2.331 0.141
H 0.541 2.328 -1.426
C 0.036 -1.747 0.587
H 1.187 -3.400 -0.062
H 2.359 -2.062 -1.822
C 1.328 -0.258 -1.356
C -1.549 1.558 1.126
C -0.306 -0.382 0.465
C -1.272 0.229 1.298
C 0.037 1.743 -0.669

Vibrational wavenumbers, cm⁻¹: 90, 163, 180, 218, 309, 329, 355, 421, 490, 507, 523, 536, 572, 646, 653, 728, 754, 791, 841, 863, 894, 900, 904, 976, 986, 1055, 1084, 1119, 1162, 1186, 1225, 1258, 1287, 1352, 1400, 1419, 1474, 1489, 1542, 1625, 1640, 1684, 3188, 3189, 3206, 3215, 3220, 3226
Zero-point energy: 3.526 eV
Entropy at 298.15 K (vibrations below 60 cm^-1 counted as 60): 392.0 J/(mol K)
Rotational constants (GHz): 1.653, 0.560, 0.418

C[C@H](C/N=C/c1cncc(B(O)O)n1)c1ccnnc1, C12H14BN5O2:

34
C[C@H](C/N=C/c1cncc(B(O)O)n1)c1ccnnc1 C12H14BN5O2
C 0.346 0.959 4.158
H -0.583 -2.416 -3.626
H -3.025 -2.689 -4.055
H -1.767 -0.251 1.291
H 0.967 -1.953 -1.654
C 0.603 -0.078 -2.635
O 2.620 1.516 5.113
H -1.541 1.119 5.175
C -1.176 0.098 2.127
H 2.817 1.220 4.217
C -1.267 -1.602 -3.429
C -0.840 -0.384 -2.939
C 0.215 0.197 2.004
H 2.531 -0.045 -3.618
H 1.394 2.102 7.140
H 2.160 -0.697 -1.272
N 0.300 -0.583 -0.260
B 1.282 1.457 5.320
O 0.733 1.818 6.506
N 0.973 0.625 3.013
N -1.810 0.422 3.248
N -3.538 -0.811 -3.457
C 0.921 -0.160 0.763
N -3.136 0.366 -2.980
C -1.040 0.850 4.255
H 2.009 -0.034 0.795
H 1.166 0.238 -4.704
C -1.845 0.564 -2.733
H 0.667 0.980 -2.365
C -2.629 -1.760 -3.669
C 1.091 -0.889 -1.433
H 1.503 -1.388 -4.113
C 1.504 -0.332 -3.840
H -1.602 1.544 -2.343

Vibrational wavenumbers, cm⁻¹: 13, 18, 24, 48, 71, 73, 97, 133, 143, 178, 205, 221, 228, 248, 284, 305, 348, 359, 377, 426, 435, 466, 504, 528, 553, 575, 580, 598, 647, 675, 675, 701, 754, 772, 781, 796, 864, 910, 923, 934, 950, 976, 987, 993, 998, 1013, 1022, 1034, 1042, 1064, 1069, 1088, 1112, 1131, 1154, 1163, 1175, 1198, 1211, 1244, 1255, 1293, 1313, 1322, 1353, 1358, 1387, 1402, 1415, 1423, 1430, 1465, 1484, 1486, 1493, 1506, 1508, 1578, 1598, 1620, 1633, 1708, 2983, 3032, 3037, 3040, 3060, 3115, 3127, 3173, 3181, 3194, 3198, 3201, 3786, 3860
Zero-point energy: 7.198 eV
Entropy at 298.15 K (vibrations below 60 cm^-1 counted as 60): 581.8 J/(mol K)
Rotational constants (GHz): 0.768, 0.130, 0.116

CC(C)(C)[C@@H]1C=C[C@H](B(O)O)C=C1, C10H17BO2:

30
CC(C)(C)[C@@H]1C=C[C@H](B(O)O)C=C1 C10H17BO2
B -2.854 1.087 -0.686
O -4.116 1.425 -0.305
H -2.669 -0.573 1.634
H -1.643 -0.838 -2.597
H 2.348 -1.205 2.112
H 3.634 0.192 -0.341
H 0.603 -1.358 -2.026
C 1.621 -0.100 0.388
O -2.017 2.070 -1.122
H -4.267 2.370 -0.374
C 2.103 -0.177 1.837
C -1.928 -0.659 0.849
H 0.957 1.444 -0.981
C -0.664 -0.946 1.168
H -0.421 -1.108 2.211
H 1.978 2.030 0.326
C 0.451 -1.109 0.172
C 2.790 -0.474 -0.523
H 3.001 0.428 1.963
H 3.121 -1.496 -0.332
H 0.903 -2.096 0.342
H -3.301 -1.038 -0.726
H 0.297 1.603 0.660
H 1.352 0.195 2.533
C 1.180 1.328 0.082
C -2.404 -0.433 -0.559
H 2.526 -0.391 -1.577
C -1.349 -0.806 -1.554
C -0.084 -1.091 -1.232
H -1.147 1.728 -1.341

Vibrational wavenumbers, cm⁻¹: 33, 58, 71, 117, 138, 209, 248, 261, 266, 296, 311, 325, 341, 384, 408, 412, 467, 479, 550, 570, 584, 589, 604, 673, 684, 758, 805, 846, 876, 923, 944, 952, 955, 961, 999, 1004, 1006, 1011, 1037, 1045, 1051, 1055, 1108, 1172, 1193, 1212, 1230, 1258, 1268, 1332, 1335, 1362, 1369, 1397, 1401, 1408, 1426, 1442, 1446, 1486, 1496, 1497, 1508, 1518, 1529, 1671, 1720, 2971, 3020, 3020, 3025, 3029, 3093, 3096, 3101, 3107, 3112, 3115, 3146, 3157, 3172, 3180, 3835, 3850
Zero-point energy: 7.075 eV
Entropy at 298.15 K (vibrations below 60 cm^-1 counted as 60): 477.5 J/(mol K)
Rotational constants (GHz): 1.470, 0.494, 0.480